Calculated geometry (gas phase, Å, at the energy minimum):

33
C11H14BrN3O3S
H 2.0637 2.4943 -1.1407
C 2.9634 1.8850 -1.1913
C 0.6508 0.1354 0.3212
O 0.7235 2.6491 0.9307
C -0.4384 -0.7073 0.0499
H -1.9615 2.0208 -3.0626
C -1.3413 -2.6831 -1.2430
H -2.1839 -2.1209 -1.6426
O -0.3805 1.0969 2.5266
H 3.0945 1.4597 -2.1845
S 0.6570 1.3920 1.5943
C -2.0977 1.6408 -2.0807
C -2.2635 1.2183 -0.9646
H -1.7054 -3.2321 -0.3756
H -1.7604 -0.7893 2.6707
N 2.0420 1.1831 2.4144
C -0.2296 -1.7484 -0.8791
H 2.8562 1.1944 1.8129
H -2.1285 1.4564 1.1176
N -1.7513 -0.5780 0.5521
H 1.9999 0.3965 3.0458
C -2.0829 -1.3060 1.7642
C 1.8395 -0.0146 -0.4067
H -3.4970 0.5044 0.5631
Br 3.5324 -1.3989 -2.2200
C -2.4361 0.6986 0.3920
O 2.8919 0.8318 -0.2111
H -1.6083 -2.2855 1.7322
H -0.9774 -3.3868 -1.9851
H 3.8325 2.4776 -0.9262
N 0.9367 -1.9380 -1.4977
C 1.9222 -1.0926 -1.2792
H -3.1627 -1.4535 1.8029
SMILES: C#CCN(C)c1c(C)nc(Br)c(OC)c1S(N)(=O)=O

27
C11H11FN4
N -1.0329 -0.4097 -1.7470
C 0.9456 0.8415 -1.1653
H 0.5308 0.4518 3.6531
H -1.4853 -0.2528 0.9065
C -0.2305 0.9157 3.0238
H 0.5671 -1.2466 -2.7980
N 2.9308 2.1632 -0.3362
H -0.0262 -4.4627 -0.0960
C -0.5778 0.2498 0.6044
F 1.3120 0.8569 -2.4491
C -0.4013 -1.5501 -2.4096
N 2.3346 2.1979 1.7309
C -0.1341 -3.6399 -0.7583
C -0.2383 -2.7160 -1.5258
H 2.4505 2.4498 2.6951
H -2.8593 0.2037 -0.9528
H -2.4835 -1.5037 -0.6174
C 1.7457 1.4746 -0.2122
C 1.3448 1.4886 1.1227
C -0.2225 0.2141 -0.7703
C 0.1681 0.8830 1.5797
C -2.4002 -0.6963 -1.3551
N 3.2686 2.5879 0.8356
H -0.3694 1.9407 3.3716
H -1.0217 -1.8265 -3.2620
H -2.9509 -0.9948 -2.2455
H -1.1643 0.3799 3.1770
SMILES: C#CCN(C)c1cc(C)c2[nH]nnc2c1F

31
C13H12N6
C -1.7483 3.0041 -0.2800
N 0.2321 -3.1608 -0.6341
H 2.4374 0.0414 -0.1596
N 2.1738 -2.0158 -0.1218
N 0.2443 -0.7789 -0.3929
C 2.8027 -3.2751 0.2350
H -0.0937 1.6274 0.0140
C 2.3859 -0.4871 3.0103
N -1.6032 5.3260 0.2827
H -2.8123 -1.8767 -1.2629
H 2.6013 -3.5448 1.2748
H -2.7637 0.5525 -1.0208
C -1.1246 1.6874 -0.3141
C 2.5820 -0.6162 1.8283
C -1.0543 -3.0955 -0.9491
H -0.0623 4.0183 0.6108
C -1.7282 0.5554 -0.7040
N -2.8310 5.5261 -0.1599
H 3.8770 -3.1688 0.1012
C 2.8105 -0.8170 0.3907
C -1.0711 4.1041 0.2273
N -3.5461 4.5303 -0.6674
C -1.0538 -0.7463 -0.7066
C -3.0292 3.3060 -0.7314
H 2.2142 -0.3636 4.0508
H 2.4329 -4.0630 -0.4094
H 3.8800 -0.9058 0.2036
C -1.7636 -1.9032 -1.0105
H -1.5407 -4.0408 -1.1557
H -3.6816 2.5605 -1.1654
C 0.8335 -1.9801 -0.3842
SMILES: C#CCN(C)c1nccc(/C=C/c2cnnnc2)n1

31
C13H12N6
N -2.0682 2.4053 2.2405
H -3.1597 1.0413 -3.0167
N 0.6947 -0.1200 -0.2197
N 1.3761 -2.1339 -1.3205
H -1.4969 -0.3044 0.6369
H -1.4065 -2.7951 -2.3385
C 2.5992 -1.6301 -1.4217
H -2.0709 -3.4527 -0.8304
H 1.0106 0.3120 2.6802
C -2.7892 0.4731 -2.2002
H -2.6588 -1.5705 0.2716
N -0.7855 -1.8584 -0.5472
C 2.2119 1.7149 0.1594
H 3.1256 2.1590 -0.2157
C 0.2216 2.0495 1.6662
C 1.9339 0.3594 -0.3366
H 3.9481 0.0181 -1.0545
C 1.4538 2.4604 0.9773
C 2.9482 -0.3728 -0.9479
C -0.9562 2.7704 1.5917
N -0.9592 0.6016 3.1517
H 3.3314 -2.2593 -1.9125
H -0.3829 -3.7695 -1.2736
H 1.7807 3.4745 1.1754
H -1.0456 3.6634 0.9878
N -2.0617 1.3287 2.9999
C -1.1808 -3.0373 -1.2970
C -2.3773 -0.1631 -1.2633
C 0.1523 0.9476 2.5095
C -1.8576 -0.9631 -0.1463
C 0.4690 -1.3490 -0.7060
SMILES: C#CCN(C)c1nccc(/C=C\c2cnnnc2)n1

32
C11H10BBrF3NO5
O 1.3058 -0.6840 -2.4337
F 0.2643 -1.4906 1.9352
C -0.1427 0.5359 -0.0150
H 1.0778 1.8842 2.1769
H 3.8886 -0.9449 -2.4946
C 0.9584 -1.3317 0.8089
C -2.4695 0.3280 3.2086
H -0.1089 -0.7426 -4.4356
B -0.0030 -0.2069 -2.6127
C 3.3295 -1.7952 -2.8794
O 1.0377 -0.0375 0.4319
H -2.7350 -1.8152 3.8973
O 1.6018 -1.4969 -4.5170
H -3.0689 2.0040 2.0862
C -1.7877 1.1887 -1.3154
F 0.3898 -2.1105 -0.1084
C -0.9858 1.3055 0.7237
H 0.2919 0.6548 3.1884
C 2.0063 -1.3263 -3.3911
O -2.0160 1.7074 -0.0844
N -0.9952 1.8539 1.9852
H -2.2116 2.3851 3.5711
C -2.6065 -0.8112 3.5763
Br -3.0848 1.5702 -2.5745
C 0.2050 1.6663 2.7852
H 3.8789 -2.2862 -3.6738
C -2.2453 1.6975 2.7270
H 3.1666 -2.4795 -2.0485
O -0.6675 -0.3079 -3.7730
H 0.1683 2.3731 3.6119
C -0.6350 0.4698 -1.3735
F 2.1929 -1.7575 1.0169
SMILES: C#CCN(C)c1oc(Br)c(B(O)OC(C)=O)c1OC(F)(F)F

50
C16H30N3P
H -2.7757 0.9198 1.9676
H -1.1350 1.3085 -2.3072
C -0.0695 -0.3542 -4.1261
C -0.3785 -1.3559 -1.9152
H 0.2414 1.4559 -0.2632
C 0.4536 1.0135 -3.7253
H -2.0934 -0.9976 5.0653
H 3.6278 -3.0296 1.4055
H -0.9937 1.5078 3.7569
C -1.5021 -0.2614 0.6031
C 0.0316 -2.1009 1.0577
H -1.1663 -0.2938 -4.2219
H 1.6934 3.5395 -0.5762
H -2.5697 -2.0900 1.3056
H 0.1731 0.6169 2.7450
H -1.6871 0.5046 -0.1364
N 0.3271 -1.3953 -3.1910
N -0.1484 -0.7604 0.5079
H 1.5453 0.9913 -3.7269
H -1.3899 -0.9406 -2.0224
C 0.4136 -0.5976 -0.8446
P 2.4659 1.2615 -1.1270
H 2.2492 3.4204 -2.2613
C -0.5660 0.5175 3.5376
C 2.6048 -2.7629 1.3069
H -3.1054 0.3047 4.4093
C 0.6357 0.9138 -1.1286
H 3.4250 3.4737 -0.9530
H 1.3908 -1.0872 -0.8167
H -0.4975 -2.3825 -1.5669
C -2.2019 -0.0078 1.9039
C -0.0575 1.4960 -2.3677
H -0.4198 -2.1051 2.0490
H 0.0522 2.5807 -2.3193
H 0.3294 -0.6171 -5.1063
H 2.6119 0.0892 1.0043
C -2.7233 -1.0754 0.9689
N -1.5835 -0.4363 3.1215
H -0.4682 -2.8802 0.4654
C 2.7629 1.1179 0.6807
H -3.6431 -0.9034 0.4293
H 3.7951 1.3971 0.8922
H 0.1399 1.7270 -4.4909
C -2.5777 -0.6291 4.1622
H -3.3123 -1.3626 3.8344
H -0.0727 0.1513 4.4371
H 2.0931 1.7672 1.2488
C 2.4421 3.0988 -1.2389
C 1.4465 -2.4514 1.1887
H 0.1865 -2.2964 -3.6220
SMILES: C#CCN([C@H]1CNCCC[C@@H]1P(C)C)[C@H]1C[C@H]1N(C)C